Conformers, calculated (gas phase, atoms numbered as in the SMILES, hydrogens last, from a machine-learned potential, ±0.1 kcal/mol):

CC[C@H](C)c1ccc(C#C[C@@H]2C[C@H]2C(N)=O)c(OC)c1

{"conformer": "1", "shape": "C1-C2-C3-C4 -62°; C2-C3-C5-C6 -113°; C12-C13-C14-N15 -152°; C13-C14-N15-H36 -174°; C8-C17-O18-C19 180°", "relative_energy_kcal_per_mol": 0.00}
{"conformer": "2", "shape": "C1-C2-C3-C4 -64°; C2-C3-C5-C6 -116°; C12-C13-C14-N15 -151°; C13-C14-N15-H36 -175°; C8-C17-O18-C19 -179°", "relative_energy_kcal_per_mol": 0.05}
{"conformer": "3", "shape": "C1-C2-C3-C4 65°; C2-C3-C5-C6 101°; C12-C13-C14-N15 -150°; C13-C14-N15-H36 -173°; C8-C17-O18-C19 -179°", "relative_energy_kcal_per_mol": 0.44}
{"conformer": "4", "shape": "C1-C2-C3-C4 66°; C2-C3-C5-C6 -76°; C12-C13-C14-N15 -151°; C13-C14-N15-H36 -174°; C8-C17-O18-C19 -179°", "relative_energy_kcal_per_mol": 0.56}
{"conformer": "5", "shape": "C1-C2-C3-C4 -175°; C2-C3-C5-C6 -119°; C12-C13-C14-N15 -149°; C13-C14-N15-H36 -179°; C8-C17-O18-C19 -77°", "relative_energy_kcal_per_mol": 1.05}

CC[C@H](C)c1ccc(C)cc1C=O

{"conformer": "1", "shape": "C1-C2-C3-C4 -65°; C2-C3-C5-C6 98°; C10-C11-C12-O13 -174°", "relative_energy_kcal_per_mol": 0.00}
{"conformer": "2", "shape": "C1-C2-C3-C4 -175°; C2-C3-C5-C6 34°; C10-C11-C12-O13 170°", "relative_energy_kcal_per_mol": 0.04}
{"conformer": "3", "shape": "C1-C2-C3-C4 -60°; C2-C3-C5-C6 98°; C10-C11-C12-O13 -2°", "relative_energy_kcal_per_mol": 0.83}
{"conformer": "4", "shape": "C1-C2-C3-C4 68°; C2-C3-C5-C6 102°; C10-C11-C12-O13 -5°", "relative_energy_kcal_per_mol": 1.01}
{"conformer": "5", "shape": "C1-C2-C3-C4 -176°; C2-C3-C5-C6 -116°; C10-C11-C12-O13 -177°", "relative_energy_kcal_per_mol": 1.89}

CC[C@H](C)c1ccc(S(N)(=O)=O)nc1

{"conformer": "1", "shape": "C1-C2-C3-C4 -176°; C2-C3-C5-C6 -119°; C7-C8-S9-N10 -124°; C8-S9-N10-H26 128°", "relative_energy_kcal_per_mol": 0.00}
{"conformer": "2", "shape": "C1-C2-C3-C4 -62°; C2-C3-C5-C6 68°; C7-C8-S9-N10 125°; C8-S9-N10-H26 102°", "relative_energy_kcal_per_mol": 0.46}
{"conformer": "3", "shape": "C1-C2-C3-C4 -60°; C2-C3-C5-C6 -92°; C7-C8-S9-N10 -122°; C8-S9-N10-H26 -104°", "relative_energy_kcal_per_mol": 0.89}
{"conformer": "4", "shape": "C1-C2-C3-C4 65°; C2-C3-C5-C6 -79°; C7-C8-S9-N10 -123°; C8-S9-N10-H26 -103°", "relative_energy_kcal_per_mol": 1.10}
{"conformer": "5", "shape": "C1-C2-C3-C4 64°; C2-C3-C5-C6 -75°; C7-C8-S9-N10 125°; C8-S9-N10-H26 -129°", "relative_energy_kcal_per_mol": 1.13}

CC[C@H](C)c1cncc(F)n1

{"conformer": "1", "shape": "C1-C2-C3-C4 -176°; C2-C3-C5-C6 -121°", "relative_energy_kcal_per_mol": 0.00}
{"conformer": "2", "shape": "C1-C2-C3-C4 -64°; C2-C3-C5-C6 -115°", "relative_energy_kcal_per_mol": 0.80}
{"conformer": "3", "shape": "C1-C2-C3-C4 -176°; C2-C3-C5-C6 61°", "relative_energy_kcal_per_mol": 1.32}
{"conformer": "4", "shape": "C1-C2-C3-C4 60°; C2-C3-C5-C6 -87°", "relative_energy_kcal_per_mol": 1.70}
{"conformer": "5", "shape": "C1-C2-C3-C4 -64°; C2-C3-C5-C6 64°", "relative_energy_kcal_per_mol": 1.97}

CC[C@H](C)c1cnccc1[C@H](F)C(=O)c1ccc[nH]1

{"conformer": "1", "shape": "C1-C2-C3-C4 -178°; C2-C3-C5-C6 47°; C9-C10-C11-F12 29°; C10-C11-C13-O14 -86°; C11-C13-C15-C16 5°", "relative_energy_kcal_per_mol": 0.00}
{"conformer": "2", "shape": "C1-C2-C3-C4 -68°; C2-C3-C5-C6 66°; C9-C10-C11-F12 25°; C10-C11-C13-O14 -84°; C11-C13-C15-C16 4°", "relative_energy_kcal_per_mol": 0.38}
{"conformer": "3", "shape": "C1-C2-C3-C4 -63°; C2-C3-C5-C6 61°; C9-C10-C11-F12 -115°; C10-C11-C13-O14 -42°; C11-C13-C15-C16 -1°", "relative_energy_kcal_per_mol": 0.99}
{"conformer": "4", "shape": "C1-C2-C3-C4 -65°; C2-C3-C5-C6 56°; C9-C10-C11-F12 -116°; C10-C11-C13-O14 121°; C11-C13-C15-C16 1°", "relative_energy_kcal_per_mol": 1.72}
{"conformer": "5", "shape": "C1-C2-C3-C4 -179°; C2-C3-C5-C6 46°; C9-C10-C11-F12 32°; C10-C11-C13-O14 -84°; C11-C13-C15-C16 -170°", "relative_energy_kcal_per_mol": 2.29}

CC[C@H](C)c1cnccc1[C@@H](F)C(=O)c1ccc[nH]1

{"conformer": "1", "shape": "C1-C2-C3-C4 -174°; C2-C3-C5-C6 62°; C9-C10-C11-F12 -27°; C10-C11-C13-O14 83°; C11-C13-C15-C16 -3°", "relative_energy_kcal_per_mol": 0.00}
{"conformer": "2", "shape": "C1-C2-C3-C4 -65°; C2-C3-C5-C6 74°; C9-C10-C11-F12 118°; C10-C11-C13-O14 52°; C11-C13-C15-C16 0°", "relative_energy_kcal_per_mol": 0.51}
{"conformer": "3", "shape": "C1-C2-C3-C4 -61°; C2-C3-C5-C6 64°; C9-C10-C11-F12 -26°; C10-C11-C13-O14 85°; C11-C13-C15-C16 -4°", "relative_energy_kcal_per_mol": 0.92}
{"conformer": "4", "shape": "C1-C2-C3-C4 -60°; C2-C3-C5-C6 82°; C9-C10-C11-F12 -29°; C10-C11-C13-O14 84°; C11-C13-C15-C16 -3°", "relative_energy_kcal_per_mol": 1.06}
{"conformer": "5", "shape": "C1-C2-C3-C4 -176°; C2-C3-C5-C6 58°; C9-C10-C11-F12 -111°; C10-C11-C13-O14 85°; C11-C13-C15-C16 2°", "relative_energy_kcal_per_mol": 1.65}